# Computed conformers (isolated molecules, atoms numbered as in the SMILES, hydrogens last, machine-learned potential, ±0.004 eV)

## Cc1c(S)ccc(CC=O)c1SCCN

conformer	shape	energy above the lowest (eV)
1	C2-C3-S4-H19 179°; C6-C7-C8-C9 99°; C7-C8-C9-O10 -128°; C7-C11-S12-C13 -107°; C11-S12-C13-C14 61°	0.000
2	C2-C3-S4-H19 -37°; C6-C7-C8-C9 -119°; C7-C8-C9-O10 -159°; C7-C11-S12-C13 84°; C11-S12-C13-C14 -147°	0.004
3	C2-C3-S4-H19 -38°; C6-C7-C8-C9 -110°; C7-C8-C9-O10 12°; C7-C11-S12-C13 -111°; C11-S12-C13-C14 -168°	0.009
4	C2-C3-S4-H19 41°; C6-C7-C8-C9 97°; C7-C8-C9-O10 -10°; C7-C11-S12-C13 134°; C11-S12-C13-C14 -50°; hydrogen bond N15-H···O10 2.11 Å	0.033
5	C2-C3-S4-H19 38°; C6-C7-C8-C9 -99°; C7-C8-C9-O10 126°; C7-C11-S12-C13 111°; C11-S12-C13-C14 -66°	0.043

## O=[N+]([O-])CO[SiH2]Cl

conformer	shape	energy above the lowest (eV)
1	O1-N2-C4-O5 -165°; N2-C4-O5-Si6 -61°; C4-O5-Si6-Cl7 -28°	0.000
2	O1-N2-C4-O5 -20°; N2-C4-O5-Si6 57°; C4-O5-Si6-Cl7 138°	0.003
3	O1-N2-C4-O5 -19°; N2-C4-O5-Si6 59°; C4-O5-Si6-Cl7 -109°	0.077
4	O1-N2-C4-O5 -91°; N2-C4-O5-Si6 180°; C4-O5-Si6-Cl7 -180°	0.337

11
O=[N+]([O-])CO[SiH2]Cl conformer 1, 0.000 eV
O 0.43 2.02 -1.89
N 0.12 1.36 -0.91
O 0.00 1.77 0.23
C -0.09 -0.12 -1.15
O -0.73 -0.72 -0.11
Si -0.26 -0.84 1.46
Cl 1.78 -0.82 1.54
H 0.92 -0.51 -1.32
H -0.68 -0.18 -2.06
H -0.78 0.22 2.31
H -0.73 -2.16 1.89

11
O=[N+]([O-])CO[SiH2]Cl conformer 2, 0.003 eV
O 0.57 1.64 0.15
N -0.22 1.28 1.00
O -0.55 1.90 1.99
C -0.83 -0.10 0.83
O -0.72 -0.53 -0.46
Si 0.70 -0.66 -1.28
Cl 0.56 -2.43 -2.29
H -0.29 -0.71 1.56
H -1.87 0.01 1.12
H 0.85 0.38 -2.29
H 1.82 -0.78 -0.34

11
O=[N+]([O-])CO[SiH2]Cl conformer 3, 0.077 eV
O -1.65 -0.53 0.10
N -1.23 -0.35 -1.02
O -1.80 -0.61 -2.07
C 0.19 0.19 -1.17
O 0.63 0.79 -0.02
Si 0.78 0.14 1.48
Cl -0.60 0.86 2.77
H 0.77 -0.68 -1.46
H 0.13 0.91 -1.98
H 0.70 -1.32 1.40
H 2.08 0.60 1.97

11
O=[N+]([O-])CO[SiH2]Cl conformer 4, 0.337 eV
O 1.28 -2.26 1.06
N 1.24 -1.65 0.01
O 1.46 -2.11 -1.10
C 0.87 -0.20 0.08
O -0.51 -0.15 -0.07
Si -1.39 1.23 -0.06
Cl -3.32 0.68 -0.30
H 1.20 0.15 1.05
H 1.39 0.29 -0.74
H -0.98 2.10 -1.17
H -1.23 1.92 1.23

## CC(=O)NC/N=C\CO

conformer	shape	energy above the lowest (eV)
1	C1-C2-N4-C5 179°; C2-N4-C5-N6 -178°; N4-C5-N6-C7 -177°; N6-C7-C8-O9 -176°; C7-C8-O9-H19 73°	0.000
2	C1-C2-N4-C5 -170°; C2-N4-C5-N6 79°; N4-C5-N6-C7 -121°; N6-C7-C8-O9 -61°; C7-C8-O9-H19 -63°	0.003
3	C1-C2-N4-C5 -176°; C2-N4-C5-N6 -84°; N4-C5-N6-C7 14°; N6-C7-C8-O9 98°; C7-C8-O9-H19 -71°; hydrogen bond O9-H···O3 1.99 Å	0.053
4	C1-C2-N4-C5 -177°; C2-N4-C5-N6 -180°; N4-C5-N6-C7 158°; N6-C7-C8-O9 51°; C7-C8-O9-H19 66°	0.077

19
CC(=O)NC/N=C\CO conformer 1, 0.000 eV
C 1.28 -3.45 0.53
C 1.33 -1.96 0.36
O 2.36 -1.32 0.44
N 0.14 -1.35 0.13
C 0.06 0.08 -0.02
N -1.34 0.40 -0.22
C -1.64 1.62 -0.43
C -0.67 2.78 -0.50
O -1.33 4.01 -0.66
H 2.00 -3.90 -0.16
H 0.30 -3.87 0.35
H 1.60 -3.70 1.54
H -0.72 -1.86 0.07
H 0.67 0.40 -0.87
H 0.46 0.57 0.87
H -2.68 1.87 -0.60
H -0.02 2.65 -1.37
H -0.03 2.77 0.39
H -1.76 4.25 0.16

19
CC(=O)NC/N=C\CO conformer 2, 0.003 eV
C 2.05 1.11 2.17
C 0.86 0.65 1.36
O 0.02 1.43 0.95
N 0.78 -0.69 1.13
C -0.18 -1.19 0.18
N 0.33 -0.99 -1.17
C -0.35 -0.29 -1.98
C -1.69 0.36 -1.72
O -2.71 -0.59 -1.43
H 2.71 1.67 1.52
H 1.69 1.78 2.95
H 2.60 0.29 2.62
H 1.61 -1.24 1.30
H -1.13 -0.70 0.38
H -0.30 -2.26 0.34
H 0.10 -0.13 -2.96
H -1.97 0.97 -2.59
H -1.61 1.01 -0.85
H -2.82 -1.16 -2.19

19
CC(=O)NC/N=C\CO conformer 3, 0.053 eV
C -0.56 -2.15 1.27
C -0.58 -1.21 0.10
O -0.00 -1.47 -0.95
N -1.24 -0.04 0.26
C -1.41 0.91 -0.82
N -0.40 1.87 -1.17
C 0.81 1.91 -0.80
C 1.64 1.01 0.11
O 2.38 0.09 -0.66
H 0.47 -2.24 1.62
H -0.88 -3.13 0.94
H -1.19 -1.82 2.10
H -1.69 0.14 1.14
H -1.58 0.33 -1.73
H -2.32 1.47 -0.61
H 1.40 2.70 -1.26
H 1.04 0.52 0.87
H 2.36 1.64 0.62
H 1.75 -0.54 -1.03

19
CC(=O)NC/N=C\CO conformer 4, 0.077 eV
C -3.23 0.86 -1.39
C -2.10 0.82 -0.39
O -2.11 1.48 0.63
N -1.06 0.01 -0.70
C 0.05 -0.16 0.21
N 0.97 -1.08 -0.44
C 2.19 -1.09 -0.08
C 2.83 -0.23 0.99
O 2.14 -0.28 2.22
H -3.01 0.30 -2.30
H -3.43 1.90 -1.64
H -4.12 0.45 -0.92
H -1.07 -0.58 -1.51
H -0.29 -0.57 1.15
H 0.50 0.82 0.43
H 2.84 -1.78 -0.61
H 2.81 0.81 0.68
H 3.87 -0.52 1.11
H 2.21 -1.16 2.58

## NCc1cccnn1

conformer	shape	energy above the lowest (eV)
1	H9-N1-C2-C3 169°; N1-C2-C3-C4 -36°	0.000
2	H9-N1-C2-C3 57°; N1-C2-C3-C4 179°	0.024

15
NCc1cccnn1 conformer 1, 0.000 eV
N 1.27 -1.27 -1.59
C 1.60 -0.26 -0.58
C 0.37 0.14 0.19
C -0.88 0.22 -0.42
C -1.94 0.62 0.37
C -1.66 0.91 1.71
N -0.45 0.81 2.25
N 0.57 0.41 1.48
H 2.05 -1.39 -2.22
H 1.11 -2.16 -1.14
H 2.36 -0.56 0.14
H 1.97 0.62 -1.10
H -0.99 -0.03 -1.46
H -2.94 0.71 -0.02
H -2.44 1.23 2.39

15
NCc1cccnn1 conformer 2, 0.024 eV
N 0.58 -0.92 2.50
C 0.35 0.26 1.69
C 0.05 0.04 0.22
C -0.20 1.13 -0.62
C -0.47 0.87 -1.94
C -0.47 -0.48 -2.33
N -0.23 -1.48 -1.50
N 0.03 -1.21 -0.21
H 1.34 -1.45 2.10
H -0.22 -1.53 2.43
H 1.23 0.91 1.76
H -0.47 0.83 2.13
H -0.18 2.14 -0.23
H -0.67 1.65 -2.66
H -0.67 -0.77 -3.35